**Calculated bond lengths and angles (gas phase, atoms numbered as in the SMILES, hydrogens last)**

**C=C[C@H]1CCC[C@@H]([N+](=O)[O-])C1**

bond	length (Å)
C1=C2	1.332
C2-C3	1.497
C3-C4	1.531
C4-C5	1.524
C5-C6	1.525
C6-C7	1.520
C7-N8	1.502
N8=O9	1.222
N8-O10	1.222
C7-C11	1.520
C11-C3	1.532

angle	value (degrees)
C1-C2-C3	124.6
C2-C3-C4	111.2
C2-C3-C11	110.2
C4-C3-C11	110.0
C3-C4-C5	111.6
C4-C5-C6	111.2
C5-C6-C7	109.4
C6-C7-N8	109.4
C6-C7-C11	112.0
N8-C7-C11	109.1
C7-N8-O9	117.6
C7-N8-O10	117.3
O9-N8-O10	125.1
C7-C11-C3	110.3

**CC(=O)C/C=C\[C@H](O)C#N**

bond	length (Å)
C1-C2	1.502
C2=O3	1.212
C2-C4	1.524
C4-C5	1.500
C5=C6	1.333
C6-C7	1.504
C7-O8	1.412
C7-C9	1.473
C9#N10	1.155

angle	value (degrees)
C1-C2-O3	121.9
C1-C2-C4	116.0
O3-C2-C4	122.1
C2-C4-C5	114.4
C4-C5-C6	126.0
C5-C6-C7	124.4
C6-C7-O8	111.3
C6-C7-C9	110.2
O8-C7-C9	107.6
C7-C9-N10	177.3